Conformers of CC[C@H]1CCC(=O)[C@H](C(C)C)C1 (computed, gas phase, atoms numbered as in the SMILES, hydrogens last, from a machine-learned potential, ±0.1 kcal/mol):

conformer: shape | energy above the lowest (kcal/mol)
1: C1-C2-C3-C4 178°; C6-C8-C9-C10 162° | 0.00
2: C1-C2-C3-C4 63°; C6-C8-C9-C10 69° | 0.23
3: C1-C2-C3-C4 63°; C6-C8-C9-C10 -62° | 1.02
4: C1-C2-C3-C4 58°; C6-C8-C9-C10 -71° | 1.77
5: C1-C2-C3-C4 166°; C6-C8-C9-C10 -71° | 1.86